## Computed bonds broken and formed (isolated molecules, 298.15 K, bond dissociation enthalpies in kJ/mol, ±2 kJ/mol)

C=CC(=O)OCCOC + CCl (chloromethane) -> CC=CC(=O)OCCOC + Cl (hydrogen chloride)
Broken: C-H in C=CC(=O)OCCOC 472, C-Cl in CCl (chloromethane) 350
Formed: C-C in CC=CC(=O)OCCOC 437, H-Cl in Cl (hydrogen chloride) 431
ΔH = 822 - 868 = -46 kJ/mol